# Computed deprotonation enthalpies (isolated molecules, 298.15 K, machine-learned potential, ±0.5 kcal/mol)

## CC(=O)Cc1cccc(OP(=O)(O)O)c1

ion formed	atom	deprotonation enthalpy (kcal/mol)
CC(=O)Cc1cccc(OP(=O)([O-])O)c1	O	319.4

## CSCC(=O)N(C)CN(C)C

ion formed	atom	deprotonation enthalpy (kcal/mol)
CS[CH-]C(=O)N(C)CN(C)C	C	362.5

## NNc1nn[nH]c1S

ion formed	atom	deprotonation enthalpy (kcal/mol)
NNc1nn[nH]c1[S-]	S	323.6
NNc1nn[n-]c1S	N	333.2
N[N-]c1nn[nH]c1S	N	361.5

## O=Cc1ccnc(S)c1

ion formed	atom	deprotonation enthalpy (kcal/mol)
O=Cc1ccnc([S-])c1	S	331.4

## ON=Cc1nn[nH]n1

ion formed	atom	deprotonation enthalpy (kcal/mol)
ON=Cc1nn[n-]n1	N	315.3
[O-]N=Cc1nn[nH]n1	O	348.6

## Oc1nnco1

ion formed	atom	deprotonation enthalpy (kcal/mol)
[O-]c1nnco1	O	326.0

## CCc1c(CN)cccc1NC(C)=O

ion formed	atom	deprotonation enthalpy (kcal/mol)
CCc1c(CN)cccc1[N-]C(C)=O	N	345.6
[CH2-]C(=O)Nc1cccc(CN)c1CC	C	367.8
CCc1c(C[NH-])cccc1NC(C)=O	N	384.6